Proton affinities of O=C1CC(CO)C(=O)O1 (computed, gas phase, 298.15 K, ±0.5 kcal/mol)

ion formed	atom	proton affinity (kcal/mol)
O=C1CC(CO)C(=[OH+])O1	O	195.0
O=C1OC(=[OH+])CC1CO	O	194.1